Calculated isomers (gas phase, 298.15 K)

**C9H19NO (±0.02 eV)**

isomer: ΔH relative to the lowest isomer listed (eV)
CON1CCC(C(C)C)CC1: 2.131
CC[C@]1(OC)CCCCN1C: 0.887
CC(=O)CCCCCN(C)C: 0.784
CC(C)(C)[C@H]1CCC[C@@H](N)O1: 0.000

**C7H11BO3Si (±0.02 eV)**

OB(O)[SiH2]COc1ccccc1: 1.957
OB(O)CO[SiH2]c1ccccc1: 0.000

**C6H7F3O (±0.009 eV)**

C/C=C\C(=O)CC(F)(F)F: 0.087
C/C=C/C(=O)CC(F)(F)F: 0.000

**C5H9NO3 (±0.008 eV)**

CC/C=N\OC(=O)CO: 0.039
CC/C=N/OC(=O)CO: 0.000

**C7H11ClO2 (±0.009 eV)**

C=C[C@H](CO)O/C=C/CCl: 0.032
C=C[C@H](CO)O/C=C\CCl: 0.000

**C10H10O2 (±0.02 eV)**

CC(=O)CC1=C[C@H]1c1ccco1: 3.200
C(/C=C/[C@H]1CO1)=C\c1ccco1: 2.852
C=C(C)C(=C=O)Cc1ccco1: 2.057
O=C1C=CC(=O)C(C2CCC2)=C1: 1.671
C#CCC(O)(O)c1ccccc1: 1.629
O=CCO/C=C/c1ccccc1: 1.460
C=CC(=O)COc1ccccc1: 1.321
O=CC/C=C/c1cccc(O)c1: 0.896
COc1ccc2cc(C)oc2c1: 0.658
C=Cc1ccccc1OC(C)=O: 0.398
C=Cc1ccc(OC(C)=O)cc1: 0.390
CC(=O)/C=C(\O)c1ccccc1: 0.000